**Enthalpies of isomers, computed (isolated molecules, 298.15 K)**

C7H7FN2O (±2 kJ/mol):

isomer: relative enthalpy (kJ/mol)
CC(=O)Nc1ccnc(F)c1: 2.5
CC(=O)Nc1cc(F)ccn1: 0.0
NCc1cc(C=O)cc(F)n1: 82.7
CC(=O)Nc1ccc(F)nc1: 12.9

C15H27N3OS2 (±4 kJ/mol):

O=C(N[C@@H]1CCC[C@H]2SCCC[C@@H]2CC1)N[C@H]1NCCS1: 0.0
CC[C@@]12SCSC[C@@H]1CCC[C@@]2(N)C(=O)N[C@H]1CCNC1: 23.5

C9H12O3S (±1 kJ/mol):

CC(=O)/C=C/C=C/C=C\S(C)(=O)=O: 7.7
CC(=O)/C=C/C=C/C=C/S(C)(=O)=O: 0.0
CC(=O)/C=C/C=C\C=C\S(C)(=O)=O: 5.7
CC(=O)/C=C/C=C\C=C/S(C)(=O)=O: 17.0